**Acidities (calculated, isolated molecules, 298.15 K, ±0.019 eV)**

**CC(C#N)CF**

ion formed	atom	deprotonation enthalpy (eV)
C[C-](C#N)CF	C	15.653

**COC(=O)CCN**

ion formed	atom	deprotonation enthalpy (eV)
COC(=O)[CH-]CN	C	15.979
COC(=O)CC[NH-]	N	16.986